**Reaction enthalpies from bond strengths, calculated (gas phase, 298.15 K, bond dissociation enthalpies in kcal/mol, ±0.4 kcal/mol)**

[C-]#[N+]CC=C + Br (hydrogen bromide) -> [C-]#[N+]CBr + C=C (ethylene): ΔH 12.1 kcal/mol
  broken: C-C in [C-]#[N+]CC=C 95.0, Br-H in Br (hydrogen bromide) 87.2
  formed: C-Br in [C-]#[N+]CBr 59.6, C-H in C=C (ethylene) 110.5

[C-]#[N+]CCF + O (water) -> OCF + [C-]#[N+]C (methyl isocyanide): ΔH 4.7 kcal/mol
  broken: C-C in [C-]#[N+]CCF 85.0, O-H in O (water) 118.6
  formed: C-O in OCF 103.1, C-H in [C-]#[N+]C (methyl isocyanide) 95.8

[C-]#[N+]CCN + C (methane) -> [C-]#[N+]CCC + N (ammonia): ΔH -6.2 kcal/mol
  broken: C-N in [C-]#[N+]CCN 88.0, C-H in C (methane) 104.7
  formed: C-C in [C-]#[N+]CCC 91.7, N-H in N (ammonia) 107.2

[C-]#[N+]CCl + S (hydrogen sulfide) -> [C-]#[N+]CS + Cl (hydrogen chloride): ΔH -4.6 kcal/mol
  broken: C-Cl in [C-]#[N+]CCl 73.4, S-H in S (hydrogen sulfide) 90.9
  formed: C-S in [C-]#[N+]CS 65.9, Cl-H in Cl (hydrogen chloride) 103.0